Calculated tautomers (isolated molecules, 298.15 K, ±0.4 kcal/mol)

tautomer A     tautomer B         ΔH (A to B) (kcal/mol)  ΔG (A to B) (kcal/mol)
C#CCCCC(=O)O   C#CCCC=C(O)O       24.5                    24.9
COCC(=O)CSC    COC=C(O)CSC        8.0                     7.9
COCC(=O)CSC    COCC(O)=CSC        8.9                     9.3
N#CC(Br)CCC=O  N#CC(Br)CC=CO      8.9                     8.5
Nc1cc(Cl)ccn1  N=c1cc(Cl)cc[nH]1  13.7                    13.7